Bond strengths, computed (gas phase, 298.15 K, ±2 kJ/mol):

NC(CO)C(=O)NCc1ccc([N+](=O)[O-])cc1

{"bond": "C-H", "radicals_formed": "NC(CO)C(=O)NCc1c[c]c([N+](=O)[O-])cc1 + hydrogen atom, [H]", "bond_dissociation_enthalpy_kj_per_mol": 483}
{"bond": "C-H", "radicals_formed": "NC(CO)C(=O)NCc1[c]cc([N+](=O)[O-])cc1 + hydrogen atom, [H]", "bond_dissociation_enthalpy_kj_per_mol": 474}
{"bond": "N-H", "radicals_formed": "NC(CO)C(=O)[N]Cc1ccc([N+](=O)[O-])cc1 + hydrogen atom, [H]", "bond_dissociation_enthalpy_kj_per_mol": 464}
{"bond": "O-H", "radicals_formed": "NC(C[O])C(=O)NCc1ccc([N+](=O)[O-])cc1 + hydrogen atom, [H]", "bond_dissociation_enthalpy_kj_per_mol": 449}
{"bond": "N-H", "radicals_formed": "[NH]C(CO)C(=O)NCc1ccc([N+](=O)[O-])cc1 + hydrogen atom, [H]", "bond_dissociation_enthalpy_kj_per_mol": 423}
{"bond": "C-N", "radicals_formed": "NC([C]=O)CO + [NH]Cc1ccc([N+](=O)[O-])cc1", "bond_dissociation_enthalpy_kj_per_mol": 418}
{"bond": "C-O", "radicals_formed": "[CH2]C(N)C(=O)NCc1ccc([N+](=O)[O-])cc1 + hydroxyl radical, [OH]", "bond_dissociation_enthalpy_kj_per_mol": 407}
{"bond": "C-C", "radicals_formed": "[CH2]NC(=O)C(N)CO + O=[N+]([O-])c1cc[c]cc1", "bond_dissociation_enthalpy_kj_per_mol": 403}
{"bond": "C-H", "radicals_formed": "NC([CH]O)C(=O)NCc1ccc([N+](=O)[O-])cc1 + hydrogen atom, [H]", "bond_dissociation_enthalpy_kj_per_mol": 390}
{"bond": "C-N", "radicals_formed": "[NH]C(=O)C(N)CO + [CH2]c1ccc([N+](=O)[O-])cc1", "bond_dissociation_enthalpy_kj_per_mol": 360}
{"bond": "C-C", "radicals_formed": "N[CH]CO + O=[C]NCc1ccc([N+](=O)[O-])cc1", "bond_dissociation_enthalpy_kj_per_mol": 359}
{"bond": "C-H", "radicals_formed": "NC(CO)C(=O)N[CH]c1ccc([N+](=O)[O-])cc1 + hydrogen atom, [H]", "bond_dissociation_enthalpy_kj_per_mol": 358}
{"bond": "C-N", "radicals_formed": "amino radical, [NH2] + O=C([CH]CO)NCc1ccc([N+](=O)[O-])cc1", "bond_dissociation_enthalpy_kj_per_mol": 356}
{"bond": "C-H", "radicals_formed": "N[C](CO)C(=O)NCc1ccc([N+](=O)[O-])cc1 + hydrogen atom, [H]", "bond_dissociation_enthalpy_kj_per_mol": 356}
{"bond": "C-C", "radicals_formed": "N[CH]C(=O)NCc1ccc([N+](=O)[O-])cc1 + [CH2]O", "bond_dissociation_enthalpy_kj_per_mol": 324}
{"bond": "C-N", "radicals_formed": "NC(CO)C(=O)NCc1cc[c]cc1 + O=[N+][O-]", "bond_dissociation_enthalpy_kj_per_mol": 313}

CC(C)(C)C1CCC(=O)N1

{"bond": "N-H", "radicals_formed": "CC(C)(C)C1CCC(=O)[N]1 + hydrogen atom, [H]", "bond_dissociation_enthalpy_kj_per_mol": 450}
{"bond": "C-H", "radicals_formed": "[CH2]C(C)(C)C1CCC(=O)N1 + hydrogen atom, [H]", "bond_dissociation_enthalpy_kj_per_mol": 426}
{"bond": "C-H", "radicals_formed": "CC(C)(C)C1[CH]CC(=O)N1 + hydrogen atom, [H]", "bond_dissociation_enthalpy_kj_per_mol": 407}
{"bond": "C-H", "radicals_formed": "CC(C)(C)C1C[CH]C(=O)N1 + hydrogen atom, [H]", "bond_dissociation_enthalpy_kj_per_mol": 398}
{"bond": "C-H", "radicals_formed": "CC(C)(C)[C]1CCC(=O)N1 + hydrogen atom, [H]", "bond_dissociation_enthalpy_kj_per_mol": 385}
{"bond": "C-C", "radicals_formed": "methyl radical, [CH3] + C[C](C)C1CCC(=O)N1", "bond_dissociation_enthalpy_kj_per_mol": 363}
{"bond": "C-C", "radicals_formed": "tert-butyl radical, C[C](C)C + O=C1CC[CH]N1", "bond_dissociation_enthalpy_kj_per_mol": 339}